## Computed tautomers (gas phase, 298.15 K, ±0.6 kcal/mol)

tautomer A: tautomer B | ΔH (A to B) (kcal/mol) | ΔG (A to B) (kcal/mol)
- C=C(O)OC1CC(=O)N([N+](=O)[O-])C1: CC(=O)OC1CC(=O)N([N+](=O)[O-])C1 | -26.5 | -27.2
- C=C(O)OC1C=C(O)N([N+](=O)[O-])C1: CC(=O)OC1CC(=O)N([N+](=O)[O-])C1 | -39.3 | -40.6
- CC(=O)OC1C=C(O)N([N+](=O)[O-])C1: CC(=O)OC1CC(=O)N([N+](=O)[O-])C1 | -13.1 | -13.7
- C=C(O)OC1CC(=O)N(c2ccccc2)C1: CC(=O)OC1CC(=O)N(c2ccccc2)C1 | -26.4 | -27.1
- C=C(O)OC1C=C(O)N(c2ccccc2)C1: CC(=O)OC1CC(=O)N(c2ccccc2)C1 | -51.9 | -52.3
- CC(=O)OC1C=C(O)N(c2ccccc2)C1: CC(=O)OC1CC(=O)N(c2ccccc2)C1 | -26.1 | -25.8
- C=C(O)OC1C=C(O)NC1: CC(=O)OC1CNC(=O)C1 | -50.0 | -50.8
- C=C(O)OC1CN=C(O)C1: CC(=O)OC1CNC(=O)C1 | -36.9 | -37.9
- CC(=O)OC1CN=C(O)C1: CC(=O)OC1CNC(=O)C1 | -11.1 | -11.3
- C=C(O)OC1CNC(=O)C1: CC(=O)OC1CNC(=O)C1 | -26.2 | -26.9
- CC(=O)ON1CC(Br)C=C1O: CC(=O)ON1CC(Br)CC1=O | -15.8 | -16.1
- C=C(O)ON1CC(Br)C=C1O: CC(=O)ON1CC(Br)CC1=O | -41.9 | -42.4
- C=C(O)ON1CC(Br)CC1=O: CC(=O)ON1CC(Br)CC1=O | -23.2 | -24.0
- CC(=O)ON1CC(C#N)C=C1O: CC(=O)ON1CC(C#N)CC1=O | -17.5 | -18.0
- C=C(O)ON1CC(C#N)CC1=O: CC(=O)ON1CC(C#N)CC1=O | -22.3 | -23.3
- C=C(O)ON1CC(C#N)C=C1O: CC(=O)ON1CC(C#N)CC1=O | -43.2 | -43.9
- CC(=O)ON1CC(C(=O)O)C=C1O: CC(=O)ON1CC(C(=O)O)CC1=O | -17.2 | -18.1
- CC(=O)ON1CC(=C(O)O)CC1=O: CC(=O)ON1CC(C(=O)O)CC1=O | -22.8 | -22.7
- C=C(O)ON1CC(=C(O)O)C=C1O: CC(=O)ON1CC(C(=O)O)CC1=O | -64.8 | -65.3
- CC(=O)ON1CC(=C(O)O)C=C1O: CC(=O)ON1CC(C(=O)O)CC1=O | -38.7 | -38.8
- C=C(O)ON1CC(C(C)(C)C)CC1=O: CC(=O)ON1CC(C(C)(C)C)CC1=O | -21.6 | -22.4
- C=C(O)ON1CC(C(C)(C)C)C=C1O: CC(=O)ON1CC(C(C)(C)C)CC1=O | -42.9 | -43.3
- CC(=O)ON1CC(C(C)(C)C)C=C1O: CC(=O)ON1CC(C(C)(C)C)CC1=O | -18.3 | -18.6
- CC(=O)ON1CC(=C(C)O)C=C1O: CC(=O)ON1CC(C(C)=O)CC1=O | -23.3 | -24.1
- CC(=O)ON1CC(C(C)=O)C=C1O: CC(=O)ON1CC(C(C)=O)CC1=O | -17.6 | -18.8
- C=C(O)ON1CC(C(C)=O)C=C1O: CC(=O)ON1CC(C(C)=O)CC1=O | -42.3 | -43.6
- C=C(O)ON1CC(C(C)=O)CC1=O: CC(=O)ON1CC(C(C)=O)CC1=O | -21.5 | -23.0
- CC(=O)ON1CC(C(=N)O)CC1=O: CC(=O)ON1CC(C(N)=O)CC1=O | -13.7 | -13.7
- C=C(O)ON1CC(C(N)=O)CC1=O: CC(=O)ON1CC(C(N)=O)CC1=O | -24.1 | -24.6
- CC(=O)ON1CC(C(N)=O)C=C1O: CC(=O)ON1CC(C(N)=O)CC1=O | -19.7 | -19.9
- C=C(O)ON1CC(C(N)=O)C=C1O: CC(=O)ON1CC(C(N)=O)CC1=O | -45.5 | -45.9
- CC(=O)ON1CC(=CO)C=C1O: CC(=O)ON1CC(C=O)CC1=O | -22.3 | -22.3
- CC(=O)ON1CC(C=O)C=C1O: CC(=O)ON1CC(C=O)CC1=O | -18.0 | -18.4
- C=C(O)ON1CC(C=O)C=C1O: CC(=O)ON1CC(C=O)CC1=O | -43.9 | -44.5
- C=C(O)ON1CC(=CO)C=C1O: CC(=O)ON1CC(C=O)CC1=O | -48.2 | -48.5
- CC(=O)ON1CC(CN)C=C1O: CC(=O)ON1CC(CN)CC1=O | -18.9 | -19.3
- C=C(O)ON1CC(CN)CC1=O: CC(=O)ON1CC(CN)CC1=O | -21.9 | -22.9
- C=C(O)ON1CC(CN)C=C1O: CC(=O)ON1CC(CN)CC1=O | -44.1 | -44.9
- C=C(O)ON1CC(CO)C=C1O: CC(=O)ON1CC(CO)CC1=O | -43.0 | -44.1
- CC(=O)ON1CC(CO)C=C1O: CC(=O)ON1CC(CO)CC1=O | -18.0 | -19.0
- C=C(O)ON1CC(CO)CC1=O: CC(=O)ON1CC(CO)CC1=O | -22.1 | -23.1